Geometry (calculated, gas phase, Å, at the energy minimum):

50
C15H26N4O4S
H 0.01 4.60 -3.75
H -2.21 -0.95 -0.83
O -1.96 0.11 -3.08
H -2.15 -1.94 3.01
H 3.34 1.77 0.14
H -5.57 -1.66 2.90
H 3.18 -2.70 1.75
H 0.12 -1.39 -1.47
H -1.52 2.60 -3.89
H 2.30 -2.02 3.81
C 0.26 -1.45 0.67
H 0.36 -0.69 4.03
H -0.35 -2.37 0.75
C 2.12 -2.47 1.84
H 0.62 2.50 -5.01
C -1.47 -0.16 -0.75
C -1.51 0.61 -2.07
C -2.47 -1.29 2.20
H 2.73 0.20 0.15
O 2.00 1.66 -2.14
H 0.65 0.11 -0.71
N 3.34 0.87 -0.31
C -0.00 -0.59 1.91
H 1.88 -2.36 -0.16
H 3.13 -0.09 -2.12
C -0.68 2.56 -3.23
C 0.25 3.71 -3.18
C -0.05 -0.72 -0.62
H -1.54 0.51 2.89
C 3.21 0.91 -1.71
N -0.94 1.83 -2.03
H -2.53 -1.90 1.30
S -1.89 0.94 0.63
N 1.92 -1.59 2.98
N 1.69 -1.77 0.64
C 0.67 2.47 -3.94
H 1.56 -3.42 1.97
H 0.60 0.31 1.80
H 0.77 3.88 -2.25
C 1.79 1.62 -3.47
H -0.52 2.14 -1.17
H -3.82 -0.13 3.41
H -4.28 -0.22 1.70
C 0.50 -1.32 3.15
C -1.46 -0.15 2.02
H 4.04 1.43 -2.18
O 2.48 0.98 -4.23
O -4.66 -1.94 2.81
C -3.87 -0.79 2.53
H -0.07 -2.25 3.30

Structure: NCOC(=O)[C@@H]1C[C@@H]1NC(=O)[C@H]1C[C@H]2NCNC[C@@H]2[C@H](CCO)S1

14
C4H7BrOS
C -1.06 1.99 0.38
O -1.36 0.87 1.22
H -0.17 2.55 0.66
C 0.44 -0.02 -0.17
Br 1.12 0.23 -1.99
H -0.24 -2.03 -0.55
C 0.37 -1.49 0.17
S 1.97 -2.30 0.37
H -0.11 -1.57 1.15
H -1.92 2.57 0.08
H 1.14 0.50 0.47
H -1.66 0.22 -0.78
H 2.37 -2.14 -0.90
C -0.91 0.63 -0.11

Structure: SC[C@@H](Br)[C@@H]1CO1

14
C4H7BrOS
C -0.80 -0.24 -0.44
C 0.21 -0.46 -1.55
H 0.00 1.83 1.21
C 0.16 0.86 1.67
H 0.29 -1.28 1.15
Br -2.18 -1.62 -0.63
O -1.04 0.15 1.99
H -0.29 -0.47 -2.51
S 1.43 0.89 -1.67
H 0.94 0.81 2.41
H 2.11 0.59 -0.56
C -0.22 -0.34 0.93
H 0.72 -1.41 -1.43
H -1.33 0.70 -0.56

Structure: SC[C@@H](Br)[C@H]1CO1